# Enthalpies of isomers (computed, gas phase, 298.15 K)

## C10H14N2O2S2 (±0.3 kcal/mol)

isomer: relative enthalpy (kcal/mol)
- C=C[C@H](CO[C@@H]1CCCS1)Oc1nncs1: 0.2
- C=C[C@H](CO[C@H]1CCCS1)Oc1nncs1: 0.0

## C7H15N2O3PS (±0.2 kcal/mol)

- CP(C)NS(=O)(=O)[C@]12CC[C@@H]1OCN2: 35.0
- CP(C)NS(=O)(=O)[C@]12CC[C@H]1OCN2: 0.0

## C13H25NO4S2 (±0.3 kcal/mol)

- CC(C)(C[N+](=O)[O-])[C@H]1SCCCC[C@@H]1CCS(C)(=O)=O: 3.5
- CC(C)(C[N+](=O)[O-])[C@H]1SCCCC[C@H]1CCS(C)(=O)=O: 0.0

## C11H14N2O2 (±0.7 kcal/mol)

- CN(C)[C@H](C=O)NC(=O)c1ccccc1: 30.7
- CC(=O)NC(NC(C)=O)c1ccccc1: 0.0

## C7H11NO2 (±0.5 kcal/mol)

- C#CCCCCC[N+](=O)[O-]: 103.2
- C#CN1CCO[C@H](CO)C1: 67.7
- CC#C[C@H](O)C(=O)CCN: 48.6
- C=CC/C=N/C(=O)COC: 45.3
- CC(=O)CC(=C=O)N(C)C: 43.1
- CC#C[C@](N)(O)CC(C)=O: 38.9
- N#CCCO/C=C/CCO: 37.6
- CC(C)c1cc(CO)no1: 36.9
- CC#C[C@H](CCN)C(=O)O: 30.8
- C=C/C=C(\C(=O)O)N(C)C: 26.5
- C=C[C@H]1C[C@@H](CN)OC1=O: 12.4
- CC(=O)OCC[C@H](C)C#N: 0.0

## C17H25FN2O (±0.3 kcal/mol)

- CC[C@H]1C[C@H](/C=N\c2ccccc2C)[C@H](F)CC[C@H]1NO: 4.5
- CC[C@H]1C[C@H](/C=N\c2ccccc2C)[C@H](F)CC[C@@H]1NO: 2.6
- CC[C@H]1C[C@H](/C=N/c2ccccc2C)[C@@H](F)CC[C@H]1NO: 0.4
- CC[C@H]1C[C@H](/C=N/c2ccccc2C)[C@H](F)CC[C@@H]1NO: 0.0

## C11H15NO (±0.6 kcal/mol)

- C/N=C(/COC)Cc1ccccc1: 46.7
- C=CC[C@H](CN)Oc1ccccc1: 43.1
- CC(C)(C)C[C@H](C#N)c1ccco1: 36.7
- C/N=C(/CCCO)c1ccccc1: 33.5
- CC[C@H](CC=O)Cc1ccncc1: 26.7
- CC(C)[C@H](C=O)Cc1ccncc1: 26.4
- N[C@H](CC=O)CCc1ccccc1: 24.5
- Cc1ccc([C@H](CN)CC=O)cc1: 24.5
- Cc1ccc(C[C@H](N)CC=O)cc1: 22.3
- CC(=O)CCCc1ccc(N)cc1: 13.5
- CC(=O)NCCCc1ccccc1: 5.8
- Cc1ccc(CCCC(N)=O)cc1: 0.0

## C10H9NOS2 (±0.6 kcal/mol)

- C[S@](=O)c1ncccc1-c1cccs1: 0.7
- C[S@](=O)c1ccc(-c2ccncc2)s1: 0.0